Computed reaction energies (gas phase, 298.15 K, ±4 kJ/mol)

| reaction | ΔH (kJ/mol) |
| --- | --- |
| CCOC1CCC(C(C)C)NC1CC(=O)c1nnco1 + ClCl = CCOC1CCC(C(C)C)NC1CC(=O)c1nnc(Cl)o1 + Cl | -102.7 |
| CC(=O)Oc1nc(N(C)C)cs1 + ClCl = CC(=O)Oc1nc(N(C)C)c(Cl)s1 + Cl | -84.6 |